Reaction thermochemistry (computed, gas phase, 298.15 K, ±3 kJ/mol)

reaction	type	reaction enthalpy (kJ/mol)	Gibbs energy of reaction (kJ/mol)
CN(C=COC(F)(F)F)CS(C)=O + Br = CN(CS(C)=O)C(Br)COC(F)(F)F	addition of hydrogen bromide to the C=C bond	-77	-30
CN(C=COC(F)(F)F)CS(C)=O + BrBr = CN(CS(C)=O)C(Br)C(Br)OC(F)(F)F	addition of bromine to the C=C bond	-107	-58
CN(C=COC(F)(F)F)CS(C)=O + Br = CN(CC(Br)OC(F)(F)F)CS(C)=O	addition of hydrogen bromide to the C=C bond	-49	-1
CN(C=COC(F)(F)F)CS(C)=O + ClCl = CS(=O)CN(C=COC(F)(F)F)CCl + Cl	chlorination of a saturated carbon	-125	-124
CN(C=COC(F)(F)F)CS(C)=O + O = CN(CC(O)OC(F)(F)F)CS(C)=O	addition of water to the C=C bond	-65	-17
CN(C=COC(F)(F)F)CS(C)=O + ClCl = CN(C=COC(F)(F)F)CS(=O)CCl + Cl	chlorination of a saturated carbon	-107	-104
CN(C=COC(F)(F)F)CS(C)=O + C=CC=C = CN(CS(C)=O)C1CC=CCC1OC(F)(F)F	Diels-Alder reaction with 1,3-butadiene	-158	-94
CN(C=COC(F)(F)F)CS(C)=O + Cl = CN(CS(C)=O)C(Cl)COC(F)(F)F	addition of hydrogen chloride to the C=C bond	-64	-17
CN(C=CP(C)C)CC1CCC1 + BrBr = CN(CC1CCC1)C(Br)C(Br)P(C)C	addition of bromine to the C=C bond	-98	-46
CN(C=CP(C)C)CC1CCC1 + Cl = CN(CC1CCC1)CC(Cl)P(C)C	addition of hydrogen chloride to the C=C bond	-16	30
CN(C=CP(C)C)CC1CCC1 + [H][H] = CN(CCP(C)C)CC1CCC1	hydrogenation of the C=C bond	-81	-43
CN(C=CP(C)C)CC1CCC1 + [H][H] = CCC(C)CN(C)C=CP(C)C	opening of the four-membered ring with hydrogen	-146	-115
CN(C=CP(C)C)CC1CCC1 + O = CN(CC1CCC1)CC(O)P(C)C	addition of water to the C=C bond	-7	43
CN(C=CP(C)C)CC1CCC1 + Cl = CN(CC1CCC1)C(Cl)CP(C)C	addition of hydrogen chloride to the C=C bond	-53	-6
CN(C=CP(C)C)CC1CCC1 + C = CC1CCC1 + CN(C)C=CP(C)C	exchange of groups with methane	21	10
CN(C=CP(C)C)CC1CCC1 + [H][H] = CCCCCN(C)C=CP(C)C	opening of the four-membered ring with hydrogen	-138	-108
CN(C=CP(C)C)CCCl + ClCl = CN(C=CP(C)CCl)CCCl + Cl	chlorination of a saturated carbon	-116	-113
CN(C=CP(C)C)CCCl + C = CCN(C)C=CP(C)C + CCl	exchange of groups with methane	16	10
CN(C=CP(C)C)CCCl + ClCl = CN(C=CP(C)C)C(Cl)CCl + Cl	chlorination of a saturated carbon	-136	-132
CN(C=CP(C)C)CCCl + O = CN(CCCl)CC(O)P(C)C	addition of water to the C=C bond	-7	43
CN(C=CP(C)C)CCCl + O = CN(CCCl)C(O)CP(C)C	addition of water to the C=C bond	-26	23
CN(C=CP(C)C)CCCl + Cl = CN(CCCl)C(Cl)CP(C)C	addition of hydrogen chloride to the C=C bond	-52	-6
CN(C=CP(C)C)CCCl + C = CCCl + CN(C)C=CP(C)C	exchange of groups with methane	15	6
CN(C=CP(C)C)CCCl + Br = CN(CCCl)C(Br)CP(C)C	addition of hydrogen bromide to the C=C bond	-63	-13
CN(C=CS(C)(=O)=O)CC#N + BrBr = CN(CC#N)C(Br)C(Br)S(C)(=O)=O	addition of bromine to the C=C bond	-80	-29
CN(C=CS(C)(=O)=O)CC#N + O = CN(CC#N)CC(O)S(C)(=O)=O	addition of water to the C=C bond	-21	29
CN(C=CS(C)(=O)=O)CC#N + Br = CN(CC#N)CC(Br)S(C)(=O)=O	addition of hydrogen bromide to the C=C bond	-25	23
CN(C=CS(C)(=O)=O)CC#N + ClCl = CN(C=CS(=O)(=O)CCl)CC#N + Cl	chlorination of a saturated carbon	-99	-96
CN(C=CS(C)(=O)=O)CC#N + C = CC#N + CN(C)C=CS(C)(=O)=O	exchange of groups with methane	-7	-14
CN(C=CS(C)(=O)=O)CC#N + C=CC=C = CN(CC#N)C1CC=CCC1S(C)(=O)=O	Diels-Alder reaction with 1,3-butadiene	-144	-79
CN(C=CS(C)(=O)=O)CC#N + [H][H] = CN(CC#N)CCS(C)(=O)=O	hydrogenation of the C=C bond	-103	-64
CN(C=CS(C)(=O)=O)CC#N + C = C#N + CCN(C)C=CS(C)(=O)=O	exchange of groups with methane	19	16